Bond dissociation enthalpies of O=[N+]([O-])CCOO (computed, isolated molecules, 298.15 K, some bonds left out, machine-learned potential, ±1.8 kJ/mol)

bond  radicals formed                             bond dissociation enthalpy (kJ/mol)
C-H   O=[N+]([O-])[CH]COO + hydrogen atom, [H]    415.8
O-H   [O]OCC[N+](=O)[O-] + hydrogen atom, [H]     368.5
C-O   [CH2]C[N+](=O)[O-] + [O]O                   297.4
C-N   O=[N+][O-] + [CH2]COO                       260.4
O-O   [O]CC[N+](=O)[O-] + hydroxyl radical, [OH]  192.9